A relaxed molecule: calculated positions (Å); atoms in the order of the SMILES, hydrogens last

**O=[N+]([O-])C[C@H](Cl)Br**

atom,x (Å),y (Å),z (Å)
O1,-1.685,-1.120,0.256
N2,-0.701,-0.856,0.930
O3,-0.335,-1.451,1.927
C4,0.107,0.334,0.509
C5,0.287,0.342,-0.989
Cl6,1.225,-1.056,-1.511
Br7,1.168,1.996,-1.468
H8,1.053,0.280,1.034
H9,-0.461,1.206,0.823
H10,-0.660,0.323,-1.513